Torsional profiles (calculated, isolated molecules, the rest relaxed at each angle, atoms numbered as in the SMILES, hydrogens last, from a machine-learned potential, ±0.4 kJ/mol):

O=C1NC(=O)[C@@H](S)N1

C4-C6-S7-H11 angle (degrees): energy (kJ/mol)
- 0: 5.9
- 30: 2.1
- 60: 0.0
- 90: 6.0
- 120: 12.0
- 150: 9.3
- 180: 5.2
- 210: 5.4
- 240: 5.9
- 270: 2.7
- 300: 0.6
- 330: 3.2

CCc1cc(-c2ccc(Cl)cc2)no1

C1-C2-C3-C4 angle (degrees): energy (kJ/mol)
- 0: 0.0
- 30: 1.9
- 60: 3.9
- 90: 1.8
- 120: 0.7
- 150: 3.3
- 180: 6.3
- 210: 3.3
- 240: 0.7
- 270: 1.8
- 300: 3.9
- 330: 1.9

C#CC=C=Cc1ccc(F)cc1

C4-C5-C6-C7 angle (degrees): energy (kJ/mol)
- 0: 0.0
- 30: 2.8
- 60: 11.7
- 90: 18.1
- 120: 11.7
- 150: 2.8
- 180: 0.0
- 210: 2.8
- 240: 11.7
- 270: 18.1
- 300: 11.7
- 330: 2.8

C=C(C)[C@@H]1C=CCC[C@@H]1C(F)F

C8-C9-C10-F11 angle (degrees): energy (kJ/mol)
- 0: 23.6
- 30: 10.6
- 60: 0.0
- 90: 15.5
- 120: 31.0
- 150: 20.2
- 180: 6.9
- 210: 20.2
- 240: 38.1
- 270: 25.9
- 300: 7.9
- 330: 11.8

C/N=C/OC(C)=O

C3-O4-C5-C6 angle (degrees): energy (kJ/mol)
- 0: 30.6
- 30: 32.3
- 60: 39.6
- 90: 42.5
- 120: 26.9
- 150: 7.1
- 180: 0.0
- 210: 7.1
- 240: 26.9
- 270: 42.5
- 300: 39.6
- 330: 32.3